## Calculated geometry (gas phase, Å, at the energy minimum)

29
C9H17ClN2
H 0.795 3.017 2.028
C 0.841 1.204 0.864
H 0.214 -2.231 -3.160
H 0.414 0.181 -2.624
C -0.384 -1.660 0.027
C -1.137 -1.295 1.301
Cl -1.161 1.888 -1.943
H -0.607 -2.686 -0.263
H 1.412 0.771 0.044
H 1.381 3.222 0.372
H -1.178 2.077 0.880
H -2.219 -1.334 1.145
N 0.577 -0.527 -1.919
H -1.428 -1.171 -1.808
H -1.346 0.394 2.631
H 1.842 -1.528 -3.236
H -2.313 0.461 -0.530
H 2.422 2.473 1.587
H -0.898 -2.017 2.083
H 0.683 -1.606 0.250
C 1.392 2.559 1.237
C -0.656 -0.716 -1.167
N 0.725 0.228 1.993
H 0.928 0.671 2.880
H 1.359 -2.470 -1.833
C -0.741 0.094 1.774
C 1.010 -1.753 -2.574
C -0.683 1.139 0.631
C -1.243 0.613 -0.668

Structure: CN[C@H]1CC[C@H]2N[C@H](C)[C@H]2[C@H]1Cl

29
C9H17ClN2
H 3.976 0.355 0.542
H 3.048 -0.876 1.406
H -0.013 -1.370 -0.068
C 0.453 0.347 0.976
H -3.288 -0.688 -0.808
C 3.390 -0.564 0.420
H 0.007 -0.657 -2.309
H 1.449 1.428 -2.199
H -1.746 1.059 -0.514
C -1.328 0.090 -0.813
H 2.030 1.585 0.200
H 2.592 -0.319 -1.429
Cl -0.220 1.839 1.723
H 1.006 -0.139 1.775
C -0.406 0.301 -1.986
H -3.818 -0.764 1.750
C 1.420 0.749 -0.170
H -2.412 -0.364 2.738
H -0.890 0.772 -2.843
H 0.236 2.199 -1.204
C -2.815 -0.335 1.726
N 2.257 -0.406 -0.480
C 0.692 1.235 -1.436
C -0.585 -0.538 0.347
H -1.906 -2.173 1.093
H -2.892 0.709 1.428
C -1.948 -1.132 0.773
N -2.331 -0.996 -0.677
H 4.043 -1.347 0.040

Structure: CN[C@H]1CC[C@H]2N[C@H](C)[C@@H]2[C@@H]1Cl

29
C9H17ClN2
H 2.067 0.715 -0.005
C 0.714 -0.121 -1.472
H -1.088 1.957 2.644
H -1.290 -0.873 -3.289
C -0.486 -1.558 -3.026
H -0.094 -0.363 4.429
N -0.060 -1.342 -1.652
H -0.419 -0.856 0.775
C 1.379 -0.125 -0.079
H 1.092 0.994 2.668
C -0.489 1.270 0.739
H 0.325 -1.427 -3.756
H -1.974 0.443 -0.567
H 0.448 2.005 -1.624
H 0.235 2.100 0.706
C 0.123 -0.776 3.444
H -1.829 2.204 -0.710
H 0.516 -2.122 -1.364
Cl 2.411 -1.587 0.141
H -0.875 -2.569 -3.120
H -0.691 -1.442 3.166
H -0.649 1.086 -2.623
N -0.994 1.094 2.121
C 0.261 0.321 2.422
H 1.514 -0.045 -2.225
C 0.276 -0.031 0.926
C -0.194 1.119 -1.633
C -1.274 1.279 -0.546
H 1.046 -1.353 3.510

Structure: CN[C@H]1CC[C@H]2N[C@@H](C)[C@@H]2[C@H]1Cl

29
C9H18N2
H -0.729 0.145 -3.048
H 1.053 -2.194 -2.267
N -0.838 -1.939 -1.318
H 0.481 2.600 0.441
H -1.489 0.431 2.289
C -1.108 -1.390 1.132
H 0.451 3.684 2.500
H -0.044 2.188 3.283
H -1.152 0.569 -0.575
C 0.543 2.601 2.464
H -0.365 -2.260 -3.322
C -0.639 -0.172 1.968
H -2.158 -1.290 0.857
H 1.594 2.331 2.634
H 0.740 -1.697 0.071
H -0.096 -0.477 2.860
H 1.302 0.426 1.201
C -0.274 -1.308 -0.139
H -0.974 -2.929 -1.152
C 0.062 -1.753 -2.458
C -0.146 0.191 -0.359
C 0.239 -0.269 -2.757
C 0.762 0.490 -1.535
H -0.988 -2.334 1.660
H 0.917 -0.151 -3.604
N 0.021 2.108 1.198
H 0.811 1.561 -1.749
C 0.243 0.682 1.026
H 1.779 0.158 -1.301

Structure: CN[C@H]1CC[C@H]2NCCC[C@@H]21